## Calculated deprotonation enthalpies (gas phase, 298.15 K, machine-learned potential, ±2 kJ/mol)

### Cc1c[nH]c(N(C)C)c1

| ion formed | atom | deprotonation enthalpy (kJ/mol) |
| --- | --- | --- |
| Cc1c[n-]c(N(C)C)c1 | N | 1492 |

### COC(=O)CC=NCCN

| ion formed | atom | deprotonation enthalpy (kJ/mol) |
| --- | --- | --- |
| COC(=O)[CH-]C=NCCN | C | 1444 |
| COC(=O)CC=NCC[NH-] | N | 1620 |